## Enthalpies of isomers, calculated (gas phase, 298.15 K)

### C11H17N5O3Si (±0.9 kcal/mol)

isomer: enthalpy above the lowest of these (kcal/mol)
CO[C@@H](CO)[Si@@](CC#N)(CNC(C)=O)c1ccnnn1: 0.0
C=C(NN)c1nnc(C=O)nc1[Si](C)(C)CC(=O)OC: 1.1

### C10H11NO2S (±0.2 kcal/mol)

CC(=O)C[C@@H]1NC(=O)[C@@H]1c1cccs1: 0.0
CC(=O)C[C@@H]1NC(=O)[C@H]1c1cccs1: 0.6

### C6H10BrN (±0.18 kcal/mol)

C/N=C(\Br)CC1CC1: 0.0
C/N=C(/Br)CC1CC1: 6.5

### C16H25N5OS (±0.3 kcal/mol)

NC[C@@H]1C[C@@H]2CC[C@@](N)(CNc3cccnc3S)[C@@H](/C=N\O)[C@H]12: 0.0
NC[C@@H]1C[C@@H]2CC[C@](N)(CNc3cccnc3S)[C@@H](/C=N/O)[C@H]12: 2.9
NC[C@@H]1C[C@@H]2CC[C@@](N)(CNc3cccnc3S)[C@H](/C=N\O)[C@H]12: 7.8
NC[C@@H]1C[C@H]2CC[C@@](N)(CNc3cccnc3S)[C@@H](/C=N/O)[C@H]12: 10.2

### C13H18N4O2S3 (±0.3 kcal/mol)

C=C[C@@H]1SCS[C@]2(CNc3nc(/C=N/O)ns3)CCOC[C@H]12: 0.0
C=C[C@@H]1SCS[C@]2(CNc3nc(/C=N\O)ns3)CCOC[C@@H]12: 0.2
C=C[C@@H]1SCS[C@@]2(CNc3nc(/C=N\O)ns3)CCOC[C@@H]12: 0.5
C=C[C@@H]1SCS[C@@]2(CNc3nc(/C=N/O)ns3)CCOC[C@H]12: 3.5

### C5H4F3NO5 (±0.2 kcal/mol)

O=C(/C=C/[C@@H](O)OC(F)(F)F)[N+](=O)[O-]: 0.0
O=C(/C=C\[C@@H](O)OC(F)(F)F)[N+](=O)[O-]: 2.0